**Heart of single atoms of N, N20, computed**

Start (Å):
N -0.01 1.51 0.09
N 0.67 2.87 -0.06
N 1.87 3.44 -0.02
N 3.33 3.44 0.13
N 4.39 2.52 0.07
N 4.84 1.14 0.11
N 4.37 -0.22 0.08
N 3.42 -1.37 0.06
N 2.30 -2.33 -0.02
N 1.21 -3.34 -0.06
N 0.32 -4.42 0.01
N -1.27 -3.35 0.05
N -2.40 -2.42 0.08
N -3.24 -1.40 0.07
N -4.32 -0.18 0.01
N -4.78 1.14 0.11
N -4.34 2.44 -0.00
N -3.37 3.43 0.04
N -1.88 3.43 0.08
N -0.71 2.73 0.01

Relaxed: 2 N6 and 4 N2 (nitrogen)
Energy released: 3912 kJ/mol, ±2%

Relaxed positions (Å):
N -2.02 0.45 -0.30
N 1.79 1.85 0.13
N 0.73 2.13 0.04
N 4.85 3.00 -0.29
N 4.92 1.90 -0.04
N 5.04 0.74 0.39
N 4.58 -0.16 -0.64
N 4.86 -1.32 -0.27
N 5.03 -2.42 -0.06
N 1.89 -2.97 -0.32
N 1.60 -4.03 -0.28
N -1.45 -2.52 0.70
N -1.69 -1.42 0.76
N -1.97 -0.23 0.97
N -6.27 0.15 0.20
N -5.27 0.59 0.11
N -5.85 3.96 -0.17
N -5.44 4.97 -0.00
N -2.60 2.73 -0.04
N -2.33 1.64 -0.09

Heated to 2200 K, 1.5 ps at each temperature: 10 N2 (nitrogen)


**Wheel of single atoms of Cl and Na, Na21Cl5**

Start (Å):
Na (6.57, 2.39, -0.09); Na (5.47, 4.48, 0.02); Na (3.69, 6.28, 0.09); Na (1.21, 6.99, -0.11); Na (-1.16, 6.92, 0.01); Na (-3.66, 6.30, 0.03); Na (-5.48, 4.49, -0.08); Na (-6.59, 2.39, -0.01); Na (-7.27, -0.02, 0.06); Na (-6.60, -2.34, -0.05); Na (-5.36, -4.43, -0.00); Na (-3.64, -6.29, -0.01); Na (-1.19, -6.86, 0.05); Na (1.23, -6.84, -0.03); Na (3.60, -6.37, 0.09); Na (5.41, -4.52, 0.03); Na (6.68, -2.53, 0.09); Cl (-4.84, -0.05, -0.01); Cl (-2.40, 0.04, 0.10); Cl (0.06, -0.01, -0.01); Cl (2.28, -0.07, 0.07); Cl (4.89, -0.03, -0.10); Na (-0.02, -4.95, -0.01); Na (-0.05, -2.41, -0.07); Na (-0.06, 2.47, -0.01); Na (-0.03, 4.87, 0.09)

Relaxed: Na21Cl5
Energy released: 28.5 eV, ±2%

Heated to 2200 K, 1.5 ps at each temperature: Na9Cl4, Na8Cl, Na2 and 2 Na